**Enthalpies of homolysis, calculated (gas phase, 298.15 K, ±0.019 eV)**

O=CCC=NCF

| bond | radicals formed | enthalpy of homolysis (eV) |
| --- | --- | --- |
| C-C | formyl radical, [CH]=O + [CH2]C=NCF | 3.093 |
| C-N | [N]=CCC=O + [CH2]F | 3.525 |
| C-C | [CH2]C=O + [CH]=NCF | 3.682 |
| C-H | O=C[CH]C=NCF + hydrogen atom, [H] | 3.692 |
| C-H | O=CCC=N[CH]F + hydrogen atom, [H] | 3.709 |
| C-H | O=[C]CC=NCF + hydrogen atom, [H] | 3.875 |
| C-H | O=CC[C]=NCF + hydrogen atom, [H] | 4.319 |
| C-F | [CH2]N=CCC=O + fluorine atom, [F] | 4.537 |

C=C(C)C=CC(=O)C[N+](=O)[O-]

| bond | radicals formed | enthalpy of homolysis (eV) |
| --- | --- | --- |
| C-N | [CH2]C(=O)C=CC(=C)C + O=[N+][O-] | 2.265 |
| C-C | C=C(C)C=C[C]=O + [CH2][N+](=O)[O-] | 3.469 |
| C-C | C=[C]C=CC(=O)C[N+](=O)[O-] + methyl radical, [CH3] | 3.928 |
| C-H | [CH2]C(=C)C=CC(=O)C[N+](=O)[O-] + hydrogen atom, [H] | 3.965 |
| C-H | C=C(C)C=CC(=O)[CH][N+](=O)[O-] + hydrogen atom, [H] | 4.159 |
| C-C | [CH]=CC(=C)C + O=[C]C[N+](=O)[O-] | 4.311 |
| C-H | C=C(C)[C]=CC(=O)C[N+](=O)[O-] + hydrogen atom, [H] | 4.472 |
| C-H | C=C(C)C=[C]C(=O)C[N+](=O)[O-] + hydrogen atom, [H] | 4.733 |
| C-H | [CH]=C(C)C=CC(=O)C[N+](=O)[O-] + hydrogen atom, [H] | 4.899 |
| C-C | C=[C]C + [CH]=CC(=O)C[N+](=O)[O-] | 4.999 |

aniline, Nc1ccccc1

| bond | radicals formed | enthalpy of homolysis (eV) |
| --- | --- | --- |
| N-H | [NH]c1ccccc1 + hydrogen atom, [H] | 3.940 |
| C-N | amino radical, [NH2] + phenyl radical, [c]1ccccc1 | 4.507 |
| C-H | Nc1c[c]ccc1 + hydrogen atom, [H] | 4.874 |
| C-H | Nc1[c]cccc1 + hydrogen atom, [H] | 4.907 |
| C-H | Nc1cc[c]cc1 + hydrogen atom, [H] | 4.928 |